# Bond dissociation enthalpies (computed, isolated molecules, 298.15 K, from a machine-learned potential, ±1.8 kJ/mol)

## OC1CC(Br)CO1

| bond | radicals formed | bond dissociation enthalpy (kJ/mol) |
| --- | --- | --- |
| C-Br | OC1C[CH]CO1 + bromine atom, [Br] | 286 |
| C-H | OC1CC(Br)[CH]O1 + hydrogen atom, [H] | 367 |
| C-H | O[C]1CC(Br)CO1 + hydrogen atom, [H] | 404 |
| C-H | OC1C[C](Br)CO1 + hydrogen atom, [H] | 407 |
| C-H | OC1[CH]C(Br)CO1 + hydrogen atom, [H] | 408 |
| C-O | hydroxyl radical, [OH] + BrC1C[CH]OC1 | 413 |
| O-H | [O]C1CC(Br)CO1 + hydrogen atom, [H] | 446 |

## OC1CC(Cl)CO1

| bond | radicals formed | bond dissociation enthalpy (kJ/mol) |
| --- | --- | --- |
| C-Cl | OC1C[CH]CO1 + chlorine atom, [Cl] | 345 |
| C-H | OC1CC(Cl)[CH]O1 + hydrogen atom, [H] | 382 |
| C-H | OC1C[C](Cl)CO1 + hydrogen atom, [H] | 404 |
| C-H | O[C]1CC(Cl)CO1 + hydrogen atom, [H] | 404 |
| C-O | hydroxyl radical, [OH] + ClC1C[CH]OC1 | 412 |
| C-H | OC1[CH]C(Cl)CO1 + hydrogen atom, [H] | 416 |
| O-H | [O]C1CC(Cl)CO1 + hydrogen atom, [H] | 445 |

## OC1CC(F)CO1

| bond | radicals formed | bond dissociation enthalpy (kJ/mol) |
| --- | --- | --- |
| C-H | OC1CC(F)[CH]O1 + hydrogen atom, [H] | 391 |
| C-H | O[C]1CC(F)CO1 + hydrogen atom, [H] | 405 |
| C-O | hydroxyl radical, [OH] + FC1C[CH]OC1 | 415 |
| C-H | OC1C[C](F)CO1 + hydrogen atom, [H] | 422 |
| C-H | OC1[CH]C(F)CO1 + hydrogen atom, [H] | 425 |
| O-H | [O]C1CC(F)CO1 + hydrogen atom, [H] | 447 |
| C-F | OC1C[CH]CO1 + fluorine atom, [F] | 471 |

## OC1CC(S)CO1

| bond | radicals formed | bond dissociation enthalpy (kJ/mol) |
| --- | --- | --- |
| C-S | OC1C[CH]CO1 + sulfanyl radical, [SH] | 304 |
| S-H | OC1CC([S])CO1 + hydrogen atom, [H] | 366 |
| C-H | OC1C[C](S)CO1 + hydrogen atom, [H] | 390 |
| C-H | OC1CC(S)[CH]O1 + hydrogen atom, [H] | 395 |
| C-H | O[C]1CC(S)CO1 + hydrogen atom, [H] | 402 |
| C-O | hydroxyl radical, [OH] + SC1C[CH]OC1 | 412 |
| C-H | OC1[CH]C(S)CO1 + hydrogen atom, [H] | 414 |
| O-H | [O]C1CC(S)CO1 + hydrogen atom, [H] | 444 |